Computed geometry (isolated molecules, Å, at the energy minimum):

CS[C@@]1(NC(=O)c2cc[nH]c2)CNCSC[C@@H]1CN, C12H20N4OS2:

39
CS[C@@]1(NC(=O)c2cc[nH]c2)CNCSC[C@@H]1CN C12H20N4OS2
C -1.922 1.955 1.722
S -1.340 2.432 0.087
C -0.870 0.768 -0.619
N -0.009 0.067 0.301
C -0.333 -0.865 1.233
O -1.471 -1.279 1.431
C 0.818 -1.362 2.008
C 2.200 -1.009 1.937
C 2.860 -1.773 2.864
N 1.933 -2.569 3.488
C 0.694 -2.330 2.979
C -2.231 0.086 -0.933
N -2.281 -1.294 -1.346
C -1.571 -1.656 -2.533
S 0.238 -1.820 -2.377
C 0.817 -0.106 -2.418
C -0.066 1.051 -1.918
C 0.873 2.268 -1.825
N 1.782 2.163 -0.675
H -2.789 1.303 1.677
H -2.194 2.885 2.217
H -1.128 1.470 2.285
H 0.953 0.370 0.257
H 2.664 -0.287 1.286
H 3.900 -1.818 3.128
H 2.137 -3.232 4.211
H -0.184 -2.846 3.320
H -2.866 0.169 -0.058
H -2.676 0.703 -1.717
H -2.046 -1.891 -0.563
H -1.805 -0.955 -3.334
H -1.884 -2.649 -2.854
H 1.737 -0.115 -1.832
H 1.094 0.137 -3.444
H -0.805 1.285 -2.688
H 1.471 2.289 -2.737
H 0.290 3.190 -1.804
H 1.357 2.636 0.114
H 2.655 2.631 -0.871

Rotational constants (GHz): 0.398, 0.261, 0.235

CS[C@@]1(NC(=O)c2cnn[nH]2)[C@H](/C=C/CO)CCC[C@@H]1C, C14H22N4O2S:

43
CS[C@@]1(NC(=O)c2cnn[nH]2)[C@H](/C=C/CO)CCC[C@@H]1C C14H22N4O2S
C 1.579 3.110 -1.011
S 1.126 1.638 -1.939
C 0.770 0.428 -0.583
N -0.224 0.992 0.314
C -1.497 1.325 -0.000
O -2.043 1.117 -1.072
C -2.246 1.993 1.087
C -2.043 2.327 2.407
N -3.155 2.954 2.873
N -4.034 3.024 1.908
N -3.490 2.447 0.838
C 0.237 -0.829 -1.327
C -0.459 -1.797 -0.413
C -1.776 -2.008 -0.431
C -2.471 -2.979 0.467
O -3.334 -2.330 1.397
C 1.371 -1.508 -2.112
C 2.598 -1.798 -1.256
C 3.119 -0.519 -0.609
C 2.052 0.169 0.246
C 1.851 -0.605 1.556
H 0.810 3.365 -0.283
H 1.636 3.911 -1.744
H 2.547 3.017 -0.523
H 0.105 1.298 1.213
H -1.197 2.150 3.047
H -3.984 2.380 -0.037
H -0.510 -0.469 -2.034
H 0.143 -2.380 0.276
H -2.396 -1.427 -1.107
H -1.745 -3.522 1.069
H -3.034 -3.709 -0.122
H -4.009 -1.860 0.902
H 0.979 -2.429 -2.545
H 1.663 -0.864 -2.944
H 3.380 -2.240 -1.874
H 2.357 -2.541 -0.492
H 3.983 -0.735 0.023
H 3.451 0.164 -1.392
H 2.430 1.157 0.527
H 1.009 -0.254 2.150
H 2.750 -0.496 2.162
H 1.701 -1.667 1.388

Rotational constants (GHz): 0.375, 0.226, 0.174

CS[C@@]1(NC(=O)c2cnn[nH]2)[C@H](C)CCC[C@H]1/C=C/CO, C14H22N4O2S:

43
CS[C@@]1(NC(=O)c2cnn[nH]2)[C@H](C)CCC[C@H]1/C=C/CO C14H22N4O2S
C -1.751 1.016 -1.916
S -2.114 -0.508 -1.030
C -0.753 -0.589 0.241
N -0.169 0.715 0.466
C -0.776 1.789 1.020
O -1.881 1.792 1.538
C 0.023 3.034 0.961
C 1.247 3.428 0.470
N 1.405 4.755 0.716
N 0.342 5.199 1.334
N -0.487 4.168 1.481
C -1.390 -1.176 1.523
C -0.470 -1.068 2.736
C -1.827 -2.623 1.269
C -0.681 -3.510 0.801
C -0.043 -2.938 -0.458
C 0.410 -1.493 -0.256
C 1.039 -0.944 -1.500
C 2.221 -0.324 -1.535
C 2.810 0.287 -2.766
O 2.939 1.700 -2.630
H -1.914 1.891 -1.291
H -2.461 1.040 -2.740
H -0.742 1.023 -2.324
H 0.686 0.892 -0.039
H 2.014 2.861 -0.032
H -1.382 4.269 1.933
H -2.276 -0.579 1.727
H -0.275 -0.029 2.992
H -0.957 -1.533 3.593
H 0.487 -1.567 2.593
H -2.265 -3.015 2.189
H -2.621 -2.636 0.518
H 0.072 -3.597 1.588
H -1.046 -4.519 0.606
H 0.822 -3.532 -0.758
H -0.759 -2.969 -1.282
H 1.162 -1.471 0.539
H 0.467 -1.057 -2.417
H 2.802 -0.212 -0.622
H 2.209 0.027 -3.641
H 3.823 -0.077 -2.932
H 2.060 2.083 -2.664

Rotational constants (GHz): 0.368, 0.229, 0.174

CS[C@@]1(N[C@H](B(O)OC(=O)O)n2ncnn2)CN[C@]1(S)CN, C8H16BN7O4S2:

38
CS[C@@]1(N[C@H](B(O)OC(=O)O)n2ncnn2)CN[C@]1(S)CN C8H16BN7O4S2
C -0.823 -3.660 -0.193
S -1.401 -2.117 -0.913
C 0.065 -1.035 -0.911
N -0.427 0.299 -0.651
C -1.095 0.533 0.590
B -1.485 2.064 0.758
O -1.127 2.980 -0.140
O -2.243 2.339 1.907
C -2.623 3.574 2.221
O -2.405 4.575 1.582
O -3.295 3.546 3.366
N -0.300 0.159 1.785
N 0.604 0.972 2.312
C 1.129 0.203 3.256
N 0.572 -1.023 3.297
N -0.339 -1.033 2.349
C 1.330 -1.536 -0.152
N 2.075 -1.703 -1.425
C 0.954 -1.127 -2.213
S 0.250 -2.226 -3.472
C 1.358 0.197 -2.854
N 2.060 1.030 -1.880
H -1.667 -4.341 -0.281
H 0.013 -4.074 -0.753
H -0.575 -3.535 0.858
H 0.325 0.967 -0.813
H -1.977 -0.103 0.663
H -1.436 3.860 0.127
H -3.554 4.455 3.553
H 1.910 0.527 3.918
H 1.234 -2.437 0.446
H 1.766 -0.746 0.459
H 2.202 -2.679 -1.658
H 1.268 -2.042 -4.328
H 0.459 0.714 -3.188
H 1.965 -0.032 -3.736
H 2.333 1.909 -2.297
H 2.900 0.545 -1.589

Rotational constants (GHz): 0.396, 0.157, 0.142

CS[C@@]1(NC(C)=O)[C@H](C(C)=O)OCCC[C@]1(C=O)CCO, C14H23NO5S:

44
CS[C@@]1(NC(C)=O)[C@H](C(C)=O)OCCC[C@]1(C=O)CCO C14H23NO5S
C -0.057 -3.197 -0.628
S -0.113 -2.167 0.848
C -0.005 -0.426 0.159
N 1.091 -0.339 -0.783
C 1.053 -0.652 -2.106
C 2.394 -0.592 -2.791
O 0.028 -0.913 -2.720
C -1.376 -0.130 -0.525
C -1.412 0.888 -1.686
C -2.563 0.667 -2.627
O -0.648 1.819 -1.800
O -2.386 0.180 0.425
C -2.651 1.559 0.679
C -1.630 2.219 1.584
C -0.172 1.934 1.225
C 0.316 0.467 1.421
C -0.412 -0.063 2.663
O 0.050 0.034 3.776
C 1.820 0.585 1.760
C 2.638 -0.649 2.116
O 2.991 -1.462 0.996
H -0.868 -2.969 -1.313
H 0.895 -3.101 -1.146
H -0.163 -4.216 -0.263
H 2.006 -0.414 -0.357
H 3.227 -0.688 -2.099
H 2.467 0.369 -3.300
H 2.438 -1.377 -3.541
H -1.706 -1.064 -0.970
H -2.364 -0.234 -3.205
H -2.662 1.519 -3.292
H -3.485 0.512 -2.065
H -3.634 1.566 1.148
H -2.733 2.111 -0.260
H -1.790 3.298 1.533
H -1.817 1.933 2.621
H 0.042 2.234 0.201
H 0.442 2.550 1.881
H -1.412 -0.487 2.501
H 2.322 1.142 0.965
H 1.857 1.220 2.645
H 3.578 -0.309 2.547
H 2.123 -1.245 2.869
H 2.281 -2.111 0.915

Rotational constants (GHz): 0.361, 0.331, 0.239